Conformers (computed, gas phase, atoms numbered as in the SMILES, hydrogens last, ±0.004 eV)

**C=CO[C@@H](/C=C/O)C(C)C**

| conformer | shape | energy above the lowest (eV) |
| --- | --- | --- |
| 1 | C1-C2-O3-C4 1°; C2-O3-C4-C5 79°; O3-C4-C5-C6 -124°; C5-C6-O7-H17 -1°; O3-C4-C8-C9 57° | 0.000 |
| 2 | C1-C2-O3-C4 -179°; C2-O3-C4-C5 70°; O3-C4-C5-C6 -118°; C5-C6-O7-H17 -1°; O3-C4-C8-C9 58° | 0.017 |
| 3 | C1-C2-O3-C4 -6°; C2-O3-C4-C5 81°; O3-C4-C5-C6 14°; C5-C6-O7-H17 -1°; O3-C4-C8-C9 60° | 0.043 |
| 4 | C1-C2-O3-C4 160°; C2-O3-C4-C5 163°; O3-C4-C5-C6 -121°; C5-C6-O7-H17 -1°; O3-C4-C8-C9 -62° | 0.063 |

**C=CO[C@@H](/C=C\O)C(C)C**

| conformer | shape | energy above the lowest (eV) |
| --- | --- | --- |
| 1 | C1-C2-O3-C4 -7°; C2-O3-C4-C5 78°; O3-C4-C5-C6 27°; C5-C6-O7-H17 -4°; O3-C4-C8-C9 174° | 0.000 |
| 2 | C1-C2-O3-C4 -4°; C2-O3-C4-C5 77°; O3-C4-C5-C6 33°; C5-C6-O7-H17 -7°; O3-C4-C8-C9 58° | 0.003 |
| 3 | C1-C2-O3-C4 180°; C2-O3-C4-C5 77°; O3-C4-C5-C6 26°; C5-C6-O7-H17 -5°; O3-C4-C8-C9 65° | 0.026 |
| 4 | C1-C2-O3-C4 -170°; C2-O3-C4-C5 73°; O3-C4-C5-C6 34°; C5-C6-O7-H17 -9°; O3-C4-C8-C9 57° | 0.028 |
| 5 | C1-C2-O3-C4 159°; C2-O3-C4-C5 164°; O3-C4-C5-C6 20°; C5-C6-O7-H17 -7°; O3-C4-C8-C9 -59° | 0.038 |

**C#CC[C@@H](F)Cc1ccc(F)cc1**

| conformer | shape | energy above the lowest (eV) |
| --- | --- | --- |
| 1 | C2-C3-C4-F5 176°; C3-C4-C6-C7 -53°; C4-C6-C7-C8 101° | 0.000 |
| 2 | C2-C3-C4-F5 173°; C3-C4-C6-C7 176°; C4-C6-C7-C8 82° | 0.032 |
| 3 | C2-C3-C4-F5 64°; C3-C4-C6-C7 67°; C4-C6-C7-C8 75° | 0.071 |
| 4 | C2-C3-C4-F5 -67°; C3-C4-C6-C7 176°; C4-C6-C7-C8 81° | 0.072 |
| 5 | C2-C3-C4-F5 66°; C3-C4-C6-C7 -52°; C4-C6-C7-C8 107° | 0.078 |